# Conformers (calculated, isolated molecules, atoms numbered as in the SMILES, hydrogens last, ±0.4 kJ/mol)

## C[C@@H](c1cccc(S(N)(=O)=O)c1)[C@@]12CCCN[C@H]1CNCS2

conformer	shape	relative energy (kJ/mol)
1	C1-C2-C3-C4 44°; C6-C7-S8-N9 89°; C7-S8-N9-H30 118°; C1-C2-C13-C14 48°; C2 on C13 axial; S22 on C13 equatorial; C19 on C18 equatorial; C2 on C13 axial; C14 on C13 equatorial; N17 on C18 equatorial	0.0
2	C1-C2-C3-C4 -129°; C6-C7-S8-N9 112°; C7-S8-N9-H30 129°; C1-C2-C13-C14 52°; C2 on C13 axial; S22 on C13 equatorial; C19 on C18 equatorial; C2 on C13 axial; C14 on C13 equatorial; N17 on C18 equatorial	5.1
3	C1-C2-C3-C4 -132°; C6-C7-S8-N9 -83°; C7-S8-N9-H30 -115°; C1-C2-C13-C14 -82°; C2 on C13 axial; S22 on C13 equatorial; C19 on C18 equatorial; C2 on C13 axial; C14 on C13 equatorial; N17 on C18 equatorial	6.0
4	C1-C2-C3-C4 42°; C6-C7-S8-N9 88°; C7-S8-N9-H30 -123°; C1-C2-C13-C14 -83°; C2 on C13 axial; S22 on C13 equatorial; C19 on C18 equatorial; C2 on C13 axial; C14 on C13 equatorial; N17 on C18 equatorial	6.9
5	C1-C2-C3-C4 -133°; C6-C7-S8-N9 85°; C7-S8-N9-H30 114°; C1-C2-C13-C14 -80°; C2 on C13 axial; S22 on C13 equatorial; C19 on C18 equatorial; C2 on C13 axial; C14 on C13 equatorial; N17 on C18 equatorial	14.8

## C[C@@H](c1cccc(S(N)(=O)=O)c1)[C@]12CCCN[C@H]1CNCS2

conformer	shape	relative energy (kJ/mol)
1	C1-C2-C3-C4 45°; C6-C7-S8-N9 85°; C7-S8-N9-H30 65°; C1-C2-C13-C14 -56°; C2 on C13 equatorial; S22 on C13 axial; C19 on C18 equatorial; C2 on C13 axial; C14 on C13 equatorial; N17 on C18 axial	0.0
2	C1-C2-C3-C4 50°; C6-C7-S8-N9 -89°; C7-S8-N9-H30 -119°; C1-C2-C13-C14 -53°; C2 on C13 equatorial; S22 on C13 axial; C19 on C18 equatorial; C2 on C13 axial; C14 on C13 equatorial; N17 on C18 axial	0.4
3	C1-C2-C3-C4 58°; C6-C7-S8-N9 -95°; C7-S8-N9-H30 -118°; C1-C2-C13-C14 -175°; C2 on C13 axial; S22 on C13 equatorial; C19 on C18 axial; C2 on C13 equatorial; C14 on C13 axial; N17 on C18 equatorial	14.2
4	C1-C2-C3-C4 58°; C6-C7-S8-N9 -90°; C7-S8-N9-H30 -118°; C1-C2-C13-C14 -162°; C2 on C13 equatorial; S22 on C13 axial; C19 on C18 equatorial; C2 on C13 axial; C14 on C13 equatorial; N17 on C18 axial	15.9
5	C1-C2-C3-C4 59°; C6-C7-S8-N9 90°; C7-S8-N9-H30 117°; C1-C2-C13-C14 -162°; C2 on C13 equatorial; S22 on C13 axial; C19 on C18 equatorial; C2 on C13 axial; C14 on C13 equatorial; N17 on C18 axial	16.1

## O=C1N[C@@H]([SiH3])[C@@H]1CO

conformer	shape	relative energy (kJ/mol)
1	C4-C6-C7-O8 -51°; C6-C7-O8-H17 -73°	0.0
2	C4-C6-C7-O8 -164°; C6-C7-O8-H17 52°	1.0
3	C4-C6-C7-O8 71°; C6-C7-O8-H17 178°	6.0
4	C4-C6-C7-O8 -43°; C6-C7-O8-H17 -159°	6.4
5	C4-C6-C7-O8 69°; C6-C7-O8-H17 72°	7.4

## O=C1N[C@@H]([SiH3])[C@H]1CO

conformer	shape	relative energy (kJ/mol)
1	C4-C6-C7-O8 48°; C6-C7-O8-H17 72°	0.0
2	C4-C6-C7-O8 165°; C6-C7-O8-H17 -53°; hydrogen bond O8-H···O1 2.29 Å	3.8
3	C4-C6-C7-O8 -64°; C6-C7-O8-H17 178°	5.1
4	C4-C6-C7-O8 45°; C6-C7-O8-H17 178°	7.2
5	C4-C6-C7-O8 -62°; C6-C7-O8-H17 -70°	7.3

## CN(C)[C@@H](O)/C=C\CC(=O)O

conformer	shape	relative energy (kJ/mol)
1	C1-N2-C4-O5 68°; N2-C4-O5-H19 -76°; N2-C4-C6-C7 71°; C6-C7-C8-C9 -99°; C7-C8-C9-O10 -109°; hydrogen bond O11-H···N2 1.77 Å	0.0
2	C1-N2-C4-O5 -60°; N2-C4-O5-H19 179°; N2-C4-C6-C7 -115°; C6-C7-C8-C9 -88°; C7-C8-C9-O10 64°; hydrogen bond O5-H···O10 1.93 Å	8.9
3	C1-N2-C4-O5 173°; N2-C4-O5-H19 78°; N2-C4-C6-C7 -43°; C6-C7-C8-C9 -86°; C7-C8-C9-O10 44°; hydrogen bond O5-H···O10 1.91 Å	9.5
4	C1-N2-C4-O5 173°; N2-C4-O5-H19 164°; N2-C4-C6-C7 -67°; C6-C7-C8-C9 99°; C7-C8-C9-O10 106°; hydrogen bond O11-H···N2 1.79 Å	11.3
5	C1-N2-C4-O5 -74°; N2-C4-O5-H19 -41°; N2-C4-C6-C7 -140°; C6-C7-C8-C9 95°; C7-C8-C9-O10 105°; hydrogen bond O11-H···O5 1.79 Å	14.8

## c1ccc(COc2nnn[nH]2)nc1

conformer	shape	relative energy (kJ/mol)
1	C3-C4-C5-O6 97°; C4-C5-O6-C7 -83°; C5-O6-C7-N8 -4°	0.0
2	C3-C4-C5-O6 -92°; C4-C5-O6-C7 84°; C5-O6-C7-N8 5°	0.1
3	C3-C4-C5-O6 -91°; C4-C5-O6-C7 -83°; C5-O6-C7-N8 -160°; hydrogen bond N11-H···N12 2.00 Å	3.4
4	C3-C4-C5-O6 70°; C4-C5-O6-C7 -176°; C5-O6-C7-N8 3°	6.1